Conformers, calculated (gas phase, atoms numbered as in the SMILES, hydrogens last, from a machine-learned potential, ±0.1 kcal/mol)

CO[C@H](O)/C=C\c1ccc(C#N)cc1

conformer: shape, ΔE (kcal/mol)
- 1: C1-O2-C3-O4 -67°; O2-C3-O4-H19 -69°; O2-C3-C5-C6 -149°; C5-C6-C7-C8 147°, 0.00
- 2: C1-O2-C3-O4 68°; O2-C3-O4-H19 60°; O2-C3-C5-C6 -86°; C5-C6-C7-C8 32°, 0.87
- 3: C1-O2-C3-O4 -165°; O2-C3-O4-H19 44°; O2-C3-C5-C6 -140°; C5-C6-C7-C8 144°, 2.23

CO/C=C/[C@H](O)C(F)F

- 1: C1-O2-C3-C4 0°; C3-C4-C5-O6 -118°; C4-C5-O6-H16 40°; C4-C5-C7-F8 48°, 0.00
- 2: C1-O2-C3-C4 -1°; C3-C4-C5-O6 -120°; C4-C5-O6-H16 -169°; C4-C5-C7-F8 175°, 0.21
- 3: C1-O2-C3-C4 0°; C3-C4-C5-O6 -14°; C4-C5-O6-H16 -58°; C4-C5-C7-F8 61°, 0.49
- 4: C1-O2-C3-C4 1°; C3-C4-C5-O6 122°; C4-C5-O6-H16 -53°; C4-C5-C7-F8 60°, 1.54
- 5: C1-O2-C3-C4 0°; C3-C4-C5-O6 130°; C4-C5-O6-H16 175°; C4-C5-C7-F8 -68°, 1.68

17
CO/C=C/[C@H](O)C(F)F conformer 1, 0.00 kcal/mol
C 2.672 -0.309 -0.832
O 2.385 0.387 0.370
C 1.090 0.421 0.730
C 0.049 -0.130 0.097
C -1.325 0.006 0.657
O -1.910 -1.246 0.992
C -2.297 0.627 -0.328
F -2.209 0.024 -1.539
F -1.984 1.935 -0.505
H 3.743 -0.229 -0.980
H 2.386 -1.358 -0.746
H 2.144 0.142 -1.673
H 0.961 0.982 1.646
H 0.153 -0.688 -0.822
H -1.306 0.667 1.530
H -1.223 -1.786 1.388
H -3.328 0.553 0.013

17
CO/C=C/[C@H](O)C(F)F conformer 2, 0.21 kcal/mol
C 0.124 -2.638 1.209
O -1.034 -2.260 0.484
C -0.971 -1.068 -0.136
C 0.046 -0.202 -0.138
C -0.056 1.087 -0.876
O 0.957 1.138 -1.860
C 0.077 2.264 0.074
F 0.091 3.421 -0.654
F 1.245 2.219 0.755
H -0.091 -3.609 1.640
H 0.987 -2.708 0.546
H 0.334 -1.918 2.001
H -1.889 -0.866 -0.672
H 0.977 -0.394 0.374
H -1.050 1.176 -1.331
H 0.994 2.035 -2.204
H -0.742 2.322 0.789

17
CO/C=C/[C@H](O)C(F)F conformer 3, 0.49 kcal/mol
C -2.058 -1.675 0.982
O -1.141 -1.069 1.873
C -0.107 -0.415 1.301
C 0.144 -0.282 -0.004
C 1.339 0.480 -0.500
O 1.971 1.270 0.483
C 0.975 1.376 -1.672
F 0.048 2.291 -1.281
F 0.424 0.643 -2.673
H -2.822 -2.135 1.600
H -1.564 -2.436 0.376
H -2.512 -0.929 0.327
H 0.542 0.010 2.051
H -0.492 -0.723 -0.757
H 2.107 -0.205 -0.865
H 1.312 1.885 0.821
H 1.835 1.915 -2.063

17
CO/C=C/[C@H](O)C(F)F conformer 4, 1.54 kcal/mol
C -0.175 2.513 1.382
O -0.199 2.272 -0.013
C -0.162 0.979 -0.396
C -0.127 -0.091 0.405
C -0.073 -1.517 -0.051
O 1.075 -2.182 0.460
C -0.108 -1.754 -1.549
F 0.952 -1.148 -2.154
F -1.237 -1.244 -2.104
H -0.206 3.590 1.503
H 0.738 2.117 1.828
H -1.041 2.062 1.869
H -0.174 0.907 -1.473
H -0.122 0.021 1.480
H -0.921 -2.066 0.361
H 1.837 -1.641 0.232
H -0.055 -2.816 -1.779